Reaction enthalpies from bond strengths, calculated (isolated molecules, 298.15 K, bond dissociation enthalpies in kJ/mol, machine-learned potential, ±2 kJ/mol):

CC(C)(C)C(=O)C1CC1 + CCl (chloromethane) → C (methane) + CC(C)(C)C(=O)C1CC1Cl
Broken: H-C in CC(C)(C)C(=O)C1CC1 457.3, C-Cl in CCl (chloromethane) 349.7
Formed: H-C in C (methane) 438.0, C-Cl in CC(C)(C)C(=O)C1CC1Cl 385.2
ΔH = 807.0 - 823.2 = -16.2 kJ/mol

CC(C)C(=O)C1CC1 + O (water) → CC(C)O (2-propanol) + O=CC1CC1 (formylcyclopropane)
Broken: C-C in CC(C)C(=O)C1CC1 345.9, O-H in O (water) 496.4
Formed: C-O in CC(C)O (2-propanol) 398.9, C-H in O=CC1CC1 (formylcyclopropane) 374.9
ΔH = 842.3 - 773.8 = 68.5 kJ/mol

CS(=O)(=O)C(=O)C1CC1 + OO (hydrogen peroxide) → O=C(O)C1CC1 (carboxycyclopropane) + CS(=O)(=O)O
Broken: C-S in CS(=O)(=O)C(=O)C1CC1 250.5, O-O in OO (hydrogen peroxide) 209.5
Formed: C-O in O=C(O)C1CC1 (carboxycyclopropane) 458.6, S-O in CS(=O)(=O)O 378.3
ΔH = 460.0 - 836.9 = -376.9 kJ/mol

CSC(=O)C1CC1 + C (methane) → CSC (dimethyl sulfide) + O=CC1CC1 (formylcyclopropane)
Broken: S-C in CSC(=O)C1CC1 317.4, C-H in C (methane) 438.0
Formed: S-C in CSC (dimethyl sulfide) 304.5, C-H in O=CC1CC1 (formylcyclopropane) 374.9
ΔH = 755.4 - 679.4 = 76.0 kJ/mol

N#CCC(=O)C1CC1 + OO (hydrogen peroxide) → N#CO + O=C(CO)C1CC1
Broken: C-C in N#CCC(=O)C1CC1 471.3, O-O in OO (hydrogen peroxide) 209.5
Formed: C-O in N#CO 491.9, C-O in O=C(CO)C1CC1 379.1
ΔH = 680.8 - 871.0 = -190.2 kJ/mol